**Conformers, calculated (gas phase, atoms numbered as in the SMILES, hydrogens last, from a machine-learned potential, ±0.1 kcal/mol)**

**CO/C=N\CCF**

| conformer | shape | energy above the lowest (kcal/mol) |
| --- | --- | --- |
| 1 | C1-O2-C3-N4 -180°; C3-N4-C5-C6 180°; N4-C5-C6-F7 -180° | 0.00 |
| 2 | C1-O2-C3-N4 -179°; C3-N4-C5-C6 111°; N4-C5-C6-F7 -69° | 0.35 |
| 3 | C1-O2-C3-N4 178°; C3-N4-C5-C6 -158°; N4-C5-C6-F7 71° | 0.43 |
| 4 | C1-O2-C3-N4 178°; C3-N4-C5-C6 82°; N4-C5-C6-F7 66° | 1.58 |

**O=CCCC(F)F**

| conformer | shape | energy above the lowest (kcal/mol) |
| --- | --- | --- |
| 1 | O1-C2-C3-C4 0°; C2-C3-C4-C5 69°; C3-C4-C5-F6 175° | 0.00 |
| 2 | O1-C2-C3-C4 0°; C2-C3-C4-C5 -180°; C3-C4-C5-F6 59° | 0.16 |
| 3 | O1-C2-C3-C4 -17°; C2-C3-C4-C5 -90°; C3-C4-C5-F6 52° | 1.46 |
| 4 | O1-C2-C3-C4 119°; C2-C3-C4-C5 176°; C3-C4-C5-F6 -62° | 2.09 |
| 5 | O1-C2-C3-C4 -140°; C2-C3-C4-C5 70°; C3-C4-C5-F6 179° | 2.33 |

**NCc1nsc(F)n1**

| conformer | shape | energy above the lowest (kcal/mol) |
| --- | --- | --- |
| 1 | H9-N1-C2-C3 -61°; N1-C2-C3-N4 122° | 0.00 |
| 2 | H9-N1-C2-C3 60°; N1-C2-C3-N4 129° | 1.02 |
| 3 | H9-N1-C2-C3 -166°; N1-C2-C3-N4 19° | 1.16 |

**CN(C)[C@@](S)(Cl)C(=O)N[C@@H]1CC[C@@](F)(Cl)N1**

| conformer | shape | energy above the lowest (kcal/mol) |
| --- | --- | --- |
| 1 | C1-N2-C4-S5 -54°; N2-C4-S5-H23 -67°; N2-C4-C7-O8 55°; C4-C7-N9-C10 -176°; C7-N9-C10-C11 -86° | 0.00 |
| 2 | C1-N2-C4-S5 173°; N2-C4-S5-H23 -66°; N2-C4-C7-O8 56°; C4-C7-N9-C10 177°; C7-N9-C10-C11 50° | 0.24 |
| 3 | C1-N2-C4-S5 63°; N2-C4-S5-H23 -142°; N2-C4-C7-O8 144°; C4-C7-N9-C10 -170°; C7-N9-C10-C11 -80° | 1.16 |
| 4 | C1-N2-C4-S5 -62°; N2-C4-S5-H23 -146°; N2-C4-C7-O8 148°; C4-C7-N9-C10 -166°; C7-N9-C10-C11 -172° | 1.75 |
| 5 | C1-N2-C4-S5 64°; N2-C4-S5-H23 -134°; N2-C4-C7-O8 138°; C4-C7-N9-C10 172°; C7-N9-C10-C11 52° | 2.33 |